# Computed geometry (gas phase, Å, at the energy minimum)

37
C14H21NO
H 0.0217 -1.1545 -0.5499
C -0.9134 1.9969 1.1628
H 3.2259 0.4337 0.6508
H 4.2730 -1.7069 -0.0797
H 0.8082 -2.6130 -1.1506
C -2.0010 1.5289 0.2292
H 0.4925 -0.8185 2.4049
C -2.7175 0.9249 -1.9981
C 0.8367 -1.8568 -0.3651
N 0.1013 0.9705 1.3781
C 1.2226 1.0091 0.5992
C 2.2671 -0.0781 0.7363
C -3.9779 0.5890 -1.5096
H -0.7542 1.6602 -1.5076
H -2.5040 0.8272 -3.0534
H -1.1577 -0.6552 1.8056
H -0.6233 0.2881 3.2049
H -5.2274 0.4687 0.2313
H 2.4401 -1.3221 -2.5024
H 3.2911 -2.9619 -0.8393
H -4.7420 0.2270 -2.1829
C 3.2899 -2.1795 -0.0791
H 3.4034 -0.0297 -1.7744
H -1.3413 2.2497 2.1343
C -3.2637 1.1924 0.7093
C -1.7346 1.3927 -1.1359
H 3.1394 -2.6527 0.8928
C 2.4395 -0.5383 -1.7432
C -0.3131 -0.1158 2.2399
H 1.6742 0.1927 -1.9957
H 0.6501 -2.3594 0.5853
C -4.2508 0.7250 -0.1546
O 1.3973 1.9152 -0.2087
C 2.1942 -1.1556 -0.3683
H -0.4097 2.8695 0.7571
H 2.2417 -0.5627 1.7109
H -3.4784 1.2993 1.7656

Structure: CN(Cc1ccccc1)C(=O)CC(C)(C)C

29
C12H14N2O
C -0.3843 1.4186 -1.6461
O -1.5868 0.7125 1.4007
H 1.7505 -1.1706 -0.1515
C 0.7343 1.3906 -3.7825
H 2.8790 1.3550 -3.7131
N -3.1478 -4.0031 3.2158
C 1.5616 -0.9658 0.9042
H 0.6886 1.3898 -4.8623
C -2.5327 -1.5944 2.3933
N 0.5534 0.0629 1.0574
C 2.0187 1.3761 -1.7460
H -0.9311 -2.2798 1.1227
C -2.8927 -2.9337 2.8576
H -3.1981 -1.3041 1.5835
H 1.9034 1.6207 0.8606
H -1.2926 1.4403 -1.0582
C -1.0810 -1.5576 1.9266
H -1.3981 1.4356 -3.5332
C 0.8982 1.3738 0.5157
C 1.9643 1.3716 -3.1373
C -0.4397 1.4144 -3.0338
C -0.7311 -0.1623 1.4350
H 1.2587 -1.8860 1.3885
H 2.4927 -0.6301 1.3614
H -0.4192 -1.8496 2.7422
C 0.8492 1.3999 -0.9907
H -2.6909 -0.8811 3.1991
H 2.9783 1.3677 -1.2439
H 0.1953 2.0886 0.9342

Structure: CN(Cc1ccccc1)C(=O)CCC#N

30
C11H16N2O
C 3.4821 0.0280 -0.0801
H -2.9282 -0.2600 -2.8527
H -1.6764 -0.9421 1.7771
C 1.4639 1.2156 0.5140
N -0.8519 0.3881 0.3819
C 2.1189 1.7464 1.6210
C -1.2447 -0.2915 -0.7273
H -3.0258 -1.1827 0.0793
C -1.1331 -0.0062 1.7453
C 0.0206 1.5440 0.2292
O -0.8695 0.0397 -1.8477
C 3.4494 1.4243 1.8797
H -0.1978 -0.1321 2.2933
H -0.0946 1.8983 -0.7918
N -3.5245 -1.0029 -2.5097
H -3.2837 -2.8913 -1.6762
H 4.0125 -0.6360 -0.7481
H -1.6346 -2.2638 -0.0018
H -1.7269 0.7599 2.2478
C -2.6789 -2.0045 -1.8662
C -2.1746 -1.4775 -0.5355
H -1.8230 -2.3062 -2.4767
H -0.3262 2.3203 0.9143
H 1.6465 -0.0549 -1.2016
H -3.9884 -1.4037 -3.3130
C 2.1565 0.3512 -0.3373
H 3.9481 1.8439 2.7421
H 5.1643 0.3129 1.2275
H 1.5879 2.4186 2.2836
C 4.1320 0.5641 1.0296

Structure: CN(Cc1ccccc1)C(=O)CCN